Heats of reaction, calculated (isolated molecules, 298.15 K, machine-learned potential, ±0.7 kcal/mol):

| reaction | type | heat of reaction (kcal/mol) |
| --- | --- | --- |
| CC(C)c1coc(C(=O)O)n1 + ammonia (N) → CC(C)c1coc(C(N)=O)n1 + water (O) | reverse of the hydrolysis of the C(=O)-N bond | -5.0 |
| CC(C)c1nc(C(N)=O)oc1Cl + hydrogen chloride (Cl) → CC(C)c1coc(C(N)=O)n1 + chlorine (ClCl) | reverse of the chlorination of the aromatic ring | 25.6 |
| CC(C)(Cl)c1coc(C(N)=O)n1 + hydrogen chloride (Cl) → CC(C)c1coc(C(N)=O)n1 + chlorine (ClCl) | reverse of the chlorination of a saturated carbon | 31.4 |
| ethane (CC) + CCc1coc(C(N)=O)n1 → CC(C)c1coc(C(N)=O)n1 + methane (C) | reverse of the exchange of groups with methane | -4.4 |
| CC(C)c1nc(C(N)=O)oc1[N+](=O)[O-] + water (O) → CC(C)c1coc(C(N)=O)n1 + nitric acid (O[N+](=O)[O-]) | reverse of the nitration of the aromatic ring with nitric acid | 21.8 |
| CC(CCl)c1coc(C(N)=O)n1 + hydrogen chloride (Cl) → CC(C)c1coc(C(N)=O)n1 + chlorine (ClCl) | reverse of the chlorination of a saturated carbon | 28.3 |
| CSc1coc([N+](=O)[O-])c1Cl + water (O) → CSc1cocc1Cl + nitric acid (O[N+](=O)[O-]) | reverse of the nitration of the aromatic ring with nitric acid | 22.1 |
| ClCSc1cocc1Cl + hydrogen chloride (Cl) → CSc1cocc1Cl + chlorine (ClCl) | reverse of the chlorination of a saturated carbon | 27.1 |
| CSc1c(Cl)coc1[N+](=O)[O-] + water (O) → CSc1cocc1Cl + nitric acid (O[N+](=O)[O-]) | reverse of the nitration of the aromatic ring with nitric acid | 22.0 |
| CSc1coc(Cl)c1Cl + hydrogen chloride (Cl) → CSc1cocc1Cl + chlorine (ClCl) | reverse of the chlorination of the aromatic ring | 26.0 |
| CS(=O)c1cocc1Cl + water (O) → CSc1cocc1Cl + hydrogen peroxide (OO) | reverse of the oxidation of the sulfur atom with hydrogen peroxide | 48.9 |
| CSc1c(Cl)coc1Cl + hydrogen chloride (Cl) → CSc1cocc1Cl + chlorine (ClCl) | reverse of the chlorination of the aromatic ring | 26.1 |
| O=C(CO)Nc1cccc(C(F)(F)F)c1Cl + hydrogen chloride (Cl) → O=C(CO)Nc1cccc(C(F)(F)F)c1 + chlorine (ClCl) | reverse of the chlorination of the aromatic ring | 26.4 |
| O=C(CO)Nc1cc(C(F)(F)F)ccc1[N+](=O)[O-] + water (O) → O=C(CO)Nc1cccc(C(F)(F)F)c1 + nitric acid (O[N+](=O)[O-]) | reverse of the nitration of the aromatic ring with nitric acid | 27.6 |
| O=C(Nc1cccc(C(F)(F)F)c1)C(O)Cl + hydrogen chloride (Cl) → O=C(CO)Nc1cccc(C(F)(F)F)c1 + chlorine (ClCl) | reverse of the chlorination of a saturated carbon | 31.2 |
| Nc1cccc(C(F)(F)F)c1 + O=C(O)CO → O=C(CO)Nc1cccc(C(F)(F)F)c1 + water (O) | reverse of the hydrolysis of the C(=O)-N bond | -2.3 |
| ethanol (CCO) + O=CNc1cccc(C(F)(F)F)c1 → O=C(CO)Nc1cccc(C(F)(F)F)c1 + methane (C) | reverse of the exchange of groups with methane | -9.5 |
| O=C(CO)Nc1cccc(C(F)(F)F)c1[N+](=O)[O-] + water (O) → O=C(CO)Nc1cccc(C(F)(F)F)c1 + nitric acid (O[N+](=O)[O-]) | reverse of the nitration of the aromatic ring with nitric acid | 21.3 |
| O=C(CO)Nc1cc(Cl)cc(C(F)(F)F)c1 + hydrogen chloride (Cl) → O=C(CO)Nc1cccc(C(F)(F)F)c1 + chlorine (ClCl) | reverse of the chlorination of the aromatic ring | 28.4 |
| O=CC(=O)Nc1cccc(C(F)(F)F)c1 + hydrogen ([H][H]) → O=C(CO)Nc1cccc(C(F)(F)F)c1 | reverse of the loss of hydrogen from the alcohol | -20.7 |